## Geometry (computed, gas phase, Å, at the energy minimum)

17
C4H9NOSSi
H 0.0425 1.8062 -4.1874
C 0.8605 0.7888 -1.7775
H 1.0053 3.3753 -2.6636
O -1.8709 -0.3269 1.2500
H 1.8704 0.4445 -1.9938
C 0.8384 -0.9336 -0.0653
N 0.4005 -1.6755 0.8841
H 1.8521 -1.1626 -0.3949
H -1.2053 2.4952 -2.2369
Si 0.1353 2.1871 -2.7645
C -0.6067 -1.5197 3.1968
H -1.5044 -1.4879 3.8089
S -1.1660 -1.5981 1.4946
H -0.0283 -0.6064 3.3183
H -0.0108 -2.3993 3.4212
C 0.1954 0.1658 -0.7876
H -0.8080 0.4472 -0.5025
SMILES: C[S@@](=O)/N=C\C=C\[SiH3]

26
C11H13NO
C -0.2142 0.9264 0.5273
H 1.9204 -1.5343 1.2670
C 0.3403 -0.3522 0.4516
C 0.2069 -1.0789 -0.7340
H 0.6894 2.5297 1.5945
H 0.3859 -1.7105 2.0891
H 1.8235 -0.4659 3.5715
H 0.5347 1.6253 3.8283
C -0.5621 -1.3846 -3.0464
C -0.8884 1.4405 -0.5882
C 1.0539 -0.9773 1.6269
H 2.2976 0.6479 2.2977
H -0.5588 0.3498 3.3128
C -1.0179 0.7165 -1.7571
H -1.3201 2.4318 -0.5248
H -0.1144 -2.3762 -3.0469
C -0.4624 -0.5662 -1.8393
H 0.6409 -2.0712 -0.7923
H -1.5940 -1.4908 -5.8189
N -1.1623 -0.9558 -4.0890
H -1.0133 2.3165 1.9353
O -1.1230 -1.9216 -5.1028
H -1.5429 1.1246 -2.6085
C 0.2940 0.9586 3.0001
C 1.4678 0.0448 2.6766
C -0.0816 1.7731 1.7698
SMILES: O/N=C/c1ccc2c(c1)CCCC2